Binding of pairs of molecules (calculated, isolated molecules, best geometry found, against the relaxed molecules far apart, machine-learned potential, ±0.4 kJ/mol)

{"pair": "c1cc[nH]c1 with O=S=O", "energy_gained_on_contact_kj_per_mol": 23.8, "closest_contact": "N···O 3.09 Å"}